# Isomers (computed, isolated molecules, 298.15 K)

## C17H30N4O (±0.3 kcal/mol)

| isomer | relative enthalpy (kcal/mol) |
| --- | --- |
| O=C(N[C@@H]1C[C@@H]2CCCC[C@@H]2N1)[C@H]1C[C@H]2NCCC[C@H]2CN1 | 5.2 |
| O=C(N[C@@H]1C[C@@H]2CCCC[C@H]2N1)[C@@H]1C[C@H]2NCCC[C@@H]2CN1 | 3.6 |
| O=C(N[C@@H]1C[C@H]2CCCC[C@@H]2N1)[C@@H]1C[C@@H]2NCCC[C@@H]2CN1 | 2.8 |
| O=C(N[C@@H]1C[C@@H]2CCCC[C@H]2N1)[C@@H]1C[C@@H]2NCCC[C@@H]2CN1 | 0.0 |

## C8H12F3N7S2 (±0.3 kcal/mol)

| isomer | relative enthalpy (kcal/mol) |
| --- | --- |
| CS[C@@H]1C[C@@H](NN)[C@]1(N)/C(=N/c1nnns1)C(F)(F)F | 2.0 |
| CS[C@@H]1C[C@@H](NN)[C@@]1(N)/C(=N/c1nnns1)C(F)(F)F | 1.1 |
| CS[C@@H]1C[C@@H](NN)[C@@]1(N)/C(=N\c1nnns1)C(F)(F)F | 0.9 |
| CS[C@@H]1C[C@@H](NN)[C@]1(N)/C(=N\c1nnns1)C(F)(F)F | 0.0 |

## C13H16S (±0.2 kcal/mol)

| isomer | relative enthalpy (kcal/mol) |
| --- | --- |
| C=C(C)[C@@H]1CCC=C[C@@H]1c1cccs1 | 0.6 |
| C=C(C)[C@@H]1CCC=C[C@H]1c1cccs1 | 0.0 |

## C18H29N3O (±0.3 kcal/mol)

| isomer | relative enthalpy (kcal/mol) |
| --- | --- |
| Cc1cc(CO)cc(NCN2CC[C@@H]3CCCCN[C@@H]3C2)c1 | 1.5 |
| Cc1cc(CO)cc(NCN2CC[C@@H]3CCCCN[C@H]3C2)c1 | 0.0 |

## C11H11F3N4O3S (±0.9 kcal/mol)

| isomer | relative enthalpy (kcal/mol) |
| --- | --- |
| C[C@@](COC(=O)c1ccoc1)(CC(F)(F)F)Nc1nnns1 | 22.2 |
| O=S(=O)(Nc1n[nH]c(C(F)(F)F)n1)c1cccc(CCO)c1 | 2.5 |
| O=C(Nc1ccsn1)[C@@H](O)CCCc1nnc(C(F)(F)F)o1 | 0.0 |

## C8H11NO5 (±0.6 kcal/mol)

| isomer | relative enthalpy (kcal/mol) |
| --- | --- |
| C=C[C@@H](OC(=O)CC(=O)OC)C(N)=O | 14.7 |
| CC(=O)N/C(O)=C\C(=O)COC(C)=O | 2.1 |
| COC(=O)N1C[C@@H](OC(C)=O)CC1=O | 0.0 |

## C11H20BrNS (±0.2 kcal/mol)

| isomer | relative enthalpy (kcal/mol) |
| --- | --- |
| CS[C@@H]1CCC[C@@H]2C[C@H](Br)CN[C@@H]2C1 | 1.7 |
| CS[C@@H]1CCC[C@@H]2C[C@@H](Br)CN[C@H]2C1 | 0.7 |
| CS[C@@H]1CCC[C@@H]2C[C@H](Br)CN[C@H]2C1 | 0.6 |
| CS[C@@H]1CCC[C@H]2C[C@@H](Br)CN[C@@H]2C1 | 0.0 |

## C8H19BN2O4S (±0.3 kcal/mol)

| isomer | relative enthalpy (kcal/mol) |
| --- | --- |
| CC(C)[C@@H]1CC[C@H](N)[C@@H]1S(=O)(=O)NB(O)O | 8.0 |
| CC(C)[C@@H]1CC[C@@H](N)[C@@H]1S(=O)(=O)NB(O)O | 4.9 |
| CC(C)[C@@H]1CC[C@H](N)[C@H]1S(=O)(=O)NB(O)O | 0.9 |
| CC(C)[C@@H]1CC[C@@H](N)[C@H]1S(=O)(=O)NB(O)O | 0.0 |